# Computed reaction enthalpies from bond strengths (gas phase, 298.15 K, bond dissociation enthalpies in kJ/mol, machine-learned potential, ±2 kJ/mol)

COc1ccc(-c2ccccc2)nc1 + N (ammonia) -> COc1ccc(N)nc1 + c1ccccc1 (benzene); broken C-C in COc1ccc(-c2ccccc2)nc1 479.9, N-H in N (ammonia) 448.6; formed C-N in COc1ccc(N)nc1 434.6, C-H in c1ccccc1 (benzene) 471.0; ΔH 928.5 - 905.6 = 22.9 kJ/mol

COc1ccc(C(C)C)cn1 + OO (hydrogen peroxide) -> CC(C)c1ccc(O)nc1 + COO (methyl hydroperoxide); broken C-O in COc1ccc(C(C)C)cn1 436.1, O-O in OO (hydrogen peroxide) 209.5; formed C-O in CC(C)c1ccc(O)nc1 480.2, O-O in COO (methyl hydroperoxide) 184.3; ΔH 645.6 - 664.5 = -18.9 kJ/mol

COc1ccc(C(C)C)nc1 + BrBr (bromine) -> CBr (bromomethane) + COc1ccc(C(C)Br)nc1; broken C-C in COc1ccc(C(C)C)nc1 321.7, Br-Br in BrBr (bromine) 192.5; formed C-Br in CBr (bromomethane) 293.5, C-Br in COc1ccc(C(C)Br)nc1 245.0; ΔH 514.2 - 538.5 = -24.3 kJ/mol

COc1ccc(C(N)=O)nc1 + [H][H] (hydrogen) -> C (methane) + NC(=O)c1ccc(O)cn1; broken C-O in COc1ccc(C(N)=O)nc1 279.0, H-H in [H][H] (hydrogen) 435.4; formed C-H in C (methane) 438.0, O-H in NC(=O)c1ccc(O)cn1 372.1; ΔH 714.4 - 810.1 = -95.7 kJ/mol

COc1ccc(C2CC2)cn1 + C (methane) -> COc1ccc(C)cn1 + C1CC1 (cyclopropane); broken C-C in COc1ccc(C2CC2)cn1 477.3, C-H in C (methane) 438.0; formed C-C in COc1ccc(C)cn1 439.0, C-H in C1CC1 (cyclopropane) 454.7; ΔH 915.3 - 893.7 = 21.6 kJ/mol

COc1ccc(CN)nc1 + F (hydrogen fluoride) -> COc1ccc(F)nc1 + CN (methylamine); broken C-C in COc1ccc(CN)nc1 388.1, F-H in F (hydrogen fluoride) 570.3; formed C-F in COc1ccc(F)nc1 527.7, C-H in CN (methylamine) 387.8; ΔH 958.4 - 915.5 = 42.9 kJ/mol

COc1ccc(CO)nc1 + O (water) -> COO (methyl hydroperoxide) + OCc1ccccn1 (2-hydroxymethylpyridine); broken O-C in COc1ccc(CO)nc1 427.0, O-H in O (water) 496.4; formed O-O in COO (methyl hydroperoxide) 184.3, C-H in OCc1ccccn1 (2-hydroxymethylpyridine) 477.2; ΔH 923.4 - 661.5 = 261.9 kJ/mol